Calculated enthalpies of isomers (isolated molecules, 298.15 K)

C7H15BO3 (±0.2 kcal/mol):

isomer	enthalpy above the lowest of these (kcal/mol)
COC[C@@H]1CC[C@H](B(O)O)C1	0.0
COC[C@@H]1CC[C@@H](B(O)O)C1	4.0

C9H10N2O3 (±0.6 kcal/mol):

isomer	enthalpy above the lowest of these (kcal/mol)
Nc1cccc(NC(=O)CC(=O)O)c1	0.0
CC(=O)Nc1cccc(OC(C)=O)n1	5.7
COC(=O)c1cnccc1NC(C)=O	10.8
CC(=O)Cc1ccnc(CC(=O)O)n1	14.3
Cc1cccc(C(=O)O)c1/C(N)=N/O	39.8
Cc1cccc(C(=O)NC[N+](=O)[O-])c1	75.9
C/N=C(/CO)c1ccc([N+](=O)[O-])cc1	104.8
NCO/C=C\c1ccc([N+](=O)[O-])cc1	106.5
O=[N+]([O-])CCc1ccccc1/C=N/O	122.0
Cc1ccc(/C(C[N+](=O)[O-])=N/O)cc1	122.6
O=[N+]([O-])c1ccc(N2CCCO2)cc1	133.0

C6H9NO2S (±0.5 kcal/mol):

isomer	enthalpy above the lowest of these (kcal/mol)
COC(=O)C[C@@H](C#N)SC	0.0
C=CS(=O)(=O)CCCC#N	23.3
C=CC[C@@H](C#N)S(C)(=O)=O	24.7
C[S@@](=O)[C@@H](C#N)C[C@H]1CO1	48.2
C#CC/C=N/CS(C)(=O)=O	57.1
C#CC/N=C/CS(C)(=O)=O	57.9

C11H11ClO3S (±0.3 kcal/mol):

isomer	enthalpy above the lowest of these (kcal/mol)
C[S@@](=O)[C@H]1COC(=O)[C@@H]1c1ccc(Cl)cc1	0.0
C[S@@](=O)[C@@H]1COC(=O)[C@H]1c1ccc(Cl)cc1	0.4
C[S@@](=O)[C@@H]1COC(=O)[C@@H]1c1ccc(Cl)cc1	1.7
C[S@@](=O)[C@H]1COC(=O)[C@H]1c1ccc(Cl)cc1	2.4

C7H7NO3 (±0.5 kcal/mol):

isomer	enthalpy above the lowest of these (kcal/mol)
N#C/C=C\[C@@H](C=O)CC(=O)O	0.0
O=C(O)C/N=C/c1ccco1	3.9
C=CO[C@@H](/C=C/C#N)C(=O)O	20.6
C#C/C=C/O[C@@H](C=C)[N+](=O)[O-]	126.3
C#C[C@@H](/C=C/[N+](=O)[O-])OC=C	131.7

C12H16N2OS (±0.7 kcal/mol):

isomer	enthalpy above the lowest of these (kcal/mol)
Cc1c(C(N)=O)cc(N(C)C)c2c1CCS2	0.0
O=C(Nc1cncs1)[C@@H]1CC[C@H]2CCC[C@H]21	2.9
c1cncc(NC[C@@H]2C[C@H]3SCC[C@H]3O2)c1	19.1
C#Cn1cccc1OCC[C@@H]1CNCSC1	83.8

C8H11NO3 (±0.2 kcal/mol):

isomer	enthalpy above the lowest of these (kcal/mol)
O=C(O)[C@@H]1C(=O)N[C@H]1C1CCC1	0.0
O=C(O)[C@@H]1C(=O)N[C@@H]1C1CCC1	0.5

C15H17N (±0.3 kcal/mol):

isomer	enthalpy above the lowest of these (kcal/mol)
C#CC[C@@H](C=C)N/C=C\Cc1ccccc1	0.0
C#CC[C@@H](C=C)N/C=C/Cc1ccccc1	0.2